**Computed conformers (gas phase, atoms numbered as in the SMILES, hydrogens last, machine-learned potential, ±0.4 kJ/mol)**

**CC(=O)C/C=C(\C)CC#N**

conformer,shape,relative energy (kJ/mol)
1,C1-C2-C4-C5 73°; C2-C4-C5-C6 80°; C5-C6-C8-C9 1°,0.0
2,C1-C2-C4-C5 -177°; C2-C4-C5-C6 127°; C5-C6-C8-C9 -121°,2.4
3,C1-C2-C4-C5 80°; C2-C4-C5-C6 -107°; C5-C6-C8-C9 -120°,2.5
4,C1-C2-C4-C5 -168°; C2-C4-C5-C6 147°; C5-C6-C8-C9 123°,3.0

**CC(=O)C/C=C(/C)CC(C)=O**

conformer,shape,relative energy (kJ/mol)
1,C1-C2-C4-C5 -61°; C2-C4-C5-C6 -65°; C5-C6-C8-C9 94°; C6-C8-C9-C10 -171°,0.0
2,C1-C2-C4-C5 74°; C2-C4-C5-C6 81°; C5-C6-C8-C9 98°; C6-C8-C9-C10 178°,8.9
3,C1-C2-C4-C5 -168°; C2-C4-C5-C6 -111°; C5-C6-C8-C9 107°; C6-C8-C9-C10 -78°,9.3
4,C1-C2-C4-C5 70°; C2-C4-C5-C6 80°; C5-C6-C8-C9 106°; C6-C8-C9-C10 -85°,9.6
5,C1-C2-C4-C5 -110°; C2-C4-C5-C6 126°; C5-C6-C8-C9 -77°; C6-C8-C9-C10 -67°,9.7

**CC(=O)C/C=C(\C)CC(C)=O**

conformer,shape,relative energy (kJ/mol)
1,C1-C2-C4-C5 65°; C2-C4-C5-C6 -97°; C5-C6-C8-C9 -105°; C6-C8-C9-C10 -172°,0.0
2,C1-C2-C4-C5 71°; C2-C4-C5-C6 -102°; C5-C6-C8-C9 -105°; C6-C8-C9-C10 -177°,0.1
3,C1-C2-C4-C5 -83°; C2-C4-C5-C6 105°; C5-C6-C8-C9 104°; C6-C8-C9-C10 -89°,1.5
4,C1-C2-C4-C5 71°; C2-C4-C5-C6 78°; C5-C6-C8-C9 115°; C6-C8-C9-C10 -55°,3.2
5,C1-C2-C4-C5 82°; C2-C4-C5-C6 -106°; C5-C6-C8-C9 111°; C6-C8-C9-C10 178°,4.0

**CC(=O)C/C=C(/C)CCl**

conformer,shape,relative energy (kJ/mol)
1,C1-C2-C4-C5 87°; C2-C4-C5-C6 -113°; C5-C6-C8-Cl9 105°,0.0
2,C1-C2-C4-C5 77°; C2-C4-C5-C6 83°; C5-C6-C8-Cl9 106°,0.3
3,C1-C2-C4-C5 -57°; C2-C4-C5-C6 113°; C5-C6-C8-Cl9 -104°,1.4
4,C1-C2-C4-C5 178°; C2-C4-C5-C6 118°; C5-C6-C8-Cl9 104°,3.4

**CC(=O)C/C=C(\C)CF**

conformer,shape,relative energy (kJ/mol)
1,C1-C2-C4-C5 -80°; C2-C4-C5-C6 108°; C5-C6-C8-F9 121°,0.0
2,C1-C2-C4-C5 70°; C2-C4-C5-C6 80°; C5-C6-C8-F9 -1°,0.9
3,C1-C2-C4-C5 179°; C2-C4-C5-C6 -128°; C5-C6-C8-F9 123°,1.0

**CC(=O)C/C=C(/C)S(C)(=O)=O**

conformer,shape,relative energy (kJ/mol)
1,C1-C2-C4-C5 -164°; C2-C4-C5-C6 63°; C5-C6-S8-C9 -104°,0.0
2,C1-C2-C4-C5 -180°; C2-C4-C5-C6 -131°; C5-C6-S8-C9 96°,10.4
3,C1-C2-C4-C5 -107°; C2-C4-C5-C6 114°; C5-C6-S8-C9 80°,10.6
4,C1-C2-C4-C5 -149°; C2-C4-C5-C6 96°; C5-C6-S8-C9 89°,11.3